Calculated positions (pm), relaxed molecules. Atoms in the order of the SMILES, hydrogens last

C=C/C=C/[C@H]1C[C@@H]1C(F)F:

atom x y z
C1 362.0 -43.2 172.8
C2 288.5 2.5 70.7
C3 151.2 -38.2 46.5
C4 78.2 6.2 -56.8
C5 -62.5 -30.5 -83.6
C6 -153.2 -81.1 24.4
C7 -172.9 57.5 -30.1
C8 -290.4 83.1 -117.0
F9 -399.2 116.6 -42.4
F10 -266.7 188.6 -199.9
H11 463.9 -10.9 187.9
H12 321.1 -114.2 243.4
H13 331.5 73.6 1.1
H14 107.9 -108.7 116.6
H15 123.7 75.3 -127.0
H16 -81.2 -69.9 -182.8
H17 -226.0 -156.2 -2.3
H18 -114.5 -88.9 124.7
H19 -144.1 140.9 32.5
H20 -317.3 -2.6 -178.8

Angles: C1–C2–C3 123°, C2–C3–C4 123°, C3–C4–C5 125°, C4–C5–C6 122°, C4–C5–C7 119°, C6–C5–C7 60°, C5–C6–C7 60°, C5–C7–C6 60°, C5–C7–C8 118°, C6–C7–C8 118°, C7–C8–F9 111°, C7–C8–F10 111°, F9–C8–F10 106°

C3=C4 E: C2 and C5 on opposite sides

O=C(Br)Cc1ccc(C(F)(F)F)cc1:

atom x y z
O1 326.6 -23.9 234.0
C2 223.0 -80.0 226.2
Br3 93.9 -72.8 373.7
C4 170.8 -158.6 108.3
C5 69.3 -76.4 32.6
C6 -66.0 -108.9 36.0
C7 -158.5 -31.6 -32.9
C8 -115.5 79.0 -105.2
C9 -215.9 165.7 -175.2
F10 -321.7 95.7 -217.2
F11 -163.3 226.8 -281.9
F12 -262.5 261.9 -94.3
C13 19.4 112.9 -108.6
C14 111.3 35.0 -39.9
H15 256.8 -181.4 45.4
H16 126.1 -250.9 144.4
H17 -99.0 -194.7 92.7
H18 -263.3 -57.4 -30.9
H19 52.1 198.8 -165.2
H20 216.4 61.0 -42.4

Angles: O1–C2–Br3 121°, O1–C2–C4 127°, Br3–C2–C4 112°, C2–C4–C5 110°, C4–C5–C6 121°, C4–C5–C14 120°, C6–C5–C14 119°, C5–C6–C7 120°, C6–C7–C8 120°, C7–C8–C9 120°, C7–C8–C13 120°, C9–C8–C13 120°, C8–C9–F10 112°, C8–C9–F11 112°, C8–C9–F12 111°, F10–C9–F11 107°, F10–C9–F12 107°, F11–C9–F12 107°, C8–C13–C14 120°, C5–C14–C13 120°

C=C(C)CC(=O)S(C)(=O)=O:

atom x y z
C1 269.4 129.3 31.4
C2 145.0 128.5 -16.7
C3 62.3 252.6 -31.3
C4 80.8 0.3 -61.0
C5 -34.3 -41.9 26.3
O6 -69.7 6.0 130.3
S7 -126.8 -185.2 -42.0
C8 -246.6 -217.6 83.1
O9 -193.5 -138.6 -160.2
O10 -35.1 -295.2 -49.5
H11 326.7 38.0 40.5
H12 316.4 221.3 62.6
H13 -27.4 246.7 30.4
H14 118.7 340.7 -1.7
H15 30.0 265.2 -134.7
H16 41.9 7.7 -163.0
H17 151.6 -82.8 -61.1
H18 -195.6 -243.6 175.3
H19 -309.2 -129.8 96.0
H20 -304.4 -301.6 45.5

Angles: C1–C2–C3 123°, C1–C2–C4 121°, C3–C2–C4 116°, C2–C4–C5 113°, C4–C5–O6 128°, C4–C5–S7 113°, O6–C5–S7 119°, C5–S7–C8 103°, C5–S7–O9 107°, C5–S7–O10 107°, C8–S7–O9 109°, C8–S7–O10 109°, O9–S7–O10 120°